**Computed reaction energies (isolated molecules, 298.15 K, ±0.7 kcal/mol)**

reaction	type	ΔH (kcal/mol)
C#Cc1cncc(C(C)(C)C)c1 + ClCl = C#Cc1cncc(C(C)(C)CCl)c1 + Cl	chlorination of a saturated carbon	-28.1
C#Cc1cncc(C(C)(C)C)c1 + C = C#Cc1cncc(C)c1 + CC(C)C	exchange of groups with methane	3.2
O=C(O)c1csc(C2CC2)n1 + CO = COC(=O)c1csc(C2CC2)n1 + O	esterification with methanol	-3.6
O=C(O)c1csc(C2CC2)n1 + ClCl = O=C(O)c1csc(C2CC2Cl)n1 + Cl	chlorination of a saturated carbon	-27.1
N#CC=CC=CCl + C = C=CC=CCl + CC#N	exchange of groups with methane	3.9
N#CC=CC=CCl + O = NC(=O)C=CC=CCl	addition of water to the C≡N bond	-17.6
CC(=O)OCNC(=O)C(N)C=O + [H][H] = CC(=O)OCNC(=O)C(N)CO	hydrogenation of the C=O bond	-17.0
CC(=O)OCNC(=O)C(N)C=O + O = CC(=O)OCNC(=O)C(N)C(O)O	hydration of the carbonyl group	-6.8
C=CCC=CNCC=C + BrBr = C=CCNC=CCC(Br)CBr	addition of bromine to the C=C bond	-30.4
C=CCC=CNCC=C + ClCl = C=CCNC=CC(Cl)C=C + Cl	chlorination of a saturated carbon	-30.9
N#CCc1ccc(CF)s1 + C = C#N + CCc1ccc(CF)s1	exchange of groups with methane	6.3
N#CCc1ccc(CF)s1 + O[N+](=O)[O-] = N#CCc1cc([N+](=O)[O-])c(CF)s1 + O	nitration of the aromatic ring with nitric acid	-28.1